Reaction enthalpies from bond strengths (calculated, gas phase, 298.15 K, bond dissociation enthalpies in kJ/mol, ±2 kJ/mol)

C#CCNCBr + methane (C) → C#CCNCC + hydrogen bromide (Br)
Broken: C-Br in C#CCNCBr 287.1, C-H in methane (C) 438.0
Formed: C-C in C#CCNCC 350.1, Br-H in hydrogen bromide (Br) 364.7
ΔH = 725.1 - 714.8 = 10.3 kJ/mol

C#CCNCC#N + water (O) → C#CCNO + acetonitrile (CC#N)
Broken: N-C in C#CCNCC#N 315.2, O-H in water (O) 496.4
Formed: N-O in C#CCNO 264.9, C-H in acetonitrile (CC#N) 403.1
ΔH = 811.6 - 668.0 = 143.6 kJ/mol

C#CCNCC(=O)OC + methane (C) → methyl acetate (COC(C)=O) + C#CCNC
Broken: C-C in C#CCNCC(=O)OC 362.5, C-H in methane (C) 438.0
Formed: C-C in methyl acetate (COC(C)=O) 395.3, C-H in C#CCNC 392.6
ΔH = 800.5 - 787.9 = 12.6 kJ/mol

C#CCNCC(F)(F)F + hydrogen peroxide (OO) → C#CCNO + OCC(F)(F)F
Broken: N-C in C#CCNCC(F)(F)F 358.6, O-O in hydrogen peroxide (OO) 209.5
Formed: N-O in C#CCNO 264.9, C-O in OCC(F)(F)F 397.9
ΔH = 568.1 - 662.8 = -94.7 kJ/mol